## Bond lengths and angles of CS(=O)(=O)[C@@]12CCC[C@@H]1[C@](F)(Cl)[C@@H](N)[C@H](NO)N2C(F)(F)F, calculated (isolated molecules, atoms numbered as in the SMILES, hydrogens last)

bond,length (Å)
C1-S2,1.770
S2=O3,1.434
S2=O4,1.436
S2-C5,1.853
C5-C6,1.544
C6-C7,1.526
C7-C8,1.538
C8-C9,1.543
C9-C10,1.507
C10-F11,1.370
C10-Cl12,1.791
C10-C13,1.513
C13-N14,1.449
C13-C15,1.535
C15-N16,1.452
N16-O17,1.434
C15-N18,1.487
N18-C19,1.421
C19-F20,1.337
C19-F21,1.336
C19-F22,1.340
C9-C5,1.556
N18-C5,1.465

angle,value (degrees)
C1-S2-O3,106.8
C1-S2-O4,106.4
C1-S2-C5,107.4
O3-S2-O4,120.9
O3-S2-C5,108.3
O4-S2-C5,106.4
S2-C5-C6,109.9
S2-C5-C9,109.0
S2-C5-N18,114.0
C6-C5-C9,98.0
C6-C5-N18,115.2
C9-C5-N18,109.4
C5-C6-C7,103.8
C6-C7-C8,104.6